Computed heats of reaction (isolated molecules, 298.15 K, machine-learned potential, ±3 kJ/mol)

| reaction | reaction enthalpy (kJ/mol) |
| --- | --- |
| FC(F)(F)CC=CCS = FC(F)(F)CC#CCS + [H][H] | 180.6 |
| CC#CCC(F)(F)F + CS = FC(F)(F)CC#CCS + C | -2.0 |
| CC#CCS + CC(F)(F)F = FC(F)(F)CC#CCS + C | 6.4 |
| FC(F)(F)CC#CC(S)Cl + Cl = FC(F)(F)CC#CCS + ClCl | 102.7 |
| CCC + Cc1cc2cccc(N)c2[nH]1 = CC(C)c1cc2cccc(N)c2[nH]1 + C | -15.3 |
| CC(C)c1cc2cc(Cl)cc(N)c2[nH]1 + Cl = CC(C)c1cc2cccc(N)c2[nH]1 + ClCl | 124.9 |
| CC(C)c1[nH]c2c(N)cccc2c1[N+](=O)[O-] + O = CC(C)c1cc2cccc(N)c2[nH]1 + O[N+](=O)[O-] | 135.9 |
| CC(C)c1cc2c(Cl)ccc(N)c2[nH]1 + Cl = CC(C)c1cc2cccc(N)c2[nH]1 + ClCl | 123.8 |
| CSN1CCC(C)C1 + O=CO = CSN1CCC(C(=O)O)C1 + C | -34.7 |
| CSN1CC(Cl)C(C(=O)O)C1 + Cl = CSN1CCC(C(=O)O)C1 + ClCl | 125.5 |
| CSN1CCCC1 + O=C=O = CSN1CCC(C(=O)O)C1 | 22.6 |
| CSN1CC(C(=O)O)CC1Cl + Cl = CSN1CCC(C(=O)O)C1 + ClCl | 147.0 |
| COCC(O)(C=CCCN)OC = COCC(=O)C=CCCN + CO | 35.6 |
| COCC(=O)C(Cl)CCCN = COCC(=O)C=CCCN + Cl | 47.6 |
| COCC(=O)C(Br)CCCN = COCC(=O)C=CCCN + Br | 54.6 |
| COCC(O)(C#N)C=CCCN = COCC(=O)C=CCCN + C#N | 48.9 |